# Geometry (computed, gas phase, Å, at the energy minimum)

36
C12H22O2
H 2.4727 2.5664 -2.6587
H 0.9802 -0.9983 -1.0354
C 2.0459 -1.0677 2.2241
C 0.6552 -1.0557 2.8487
H 2.8506 -0.9282 2.9444
C -1.6696 -0.4181 1.9881
C 0.4917 0.1011 0.7349
H 2.1270 0.0920 -2.6530
H 0.5178 0.3206 -3.3446
H 2.6445 -0.0954 0.3426
C 1.2789 0.7850 -2.7074
H -3.5973 0.0222 1.1491
O 0.7744 1.0139 -1.4079
H -1.5938 0.5999 2.3827
C -0.2657 -0.8908 1.6403
H -1.8952 1.2627 -0.2364
H -2.9071 -1.4830 0.5769
C 0.3221 -0.1656 -0.7494
C -2.2209 0.2385 -0.4500
H -2.0701 -1.0335 2.7973
H -1.1854 -0.3018 -2.2451
C 1.9710 0.0582 1.1859
H 2.2093 -2.0276 1.7288
H -1.2828 -1.5863 -1.0686
H 0.0929 1.1028 0.9124
H 2.2509 1.0059 1.6452
C -2.6654 -0.4479 0.8330
H 0.8613 2.7919 -3.3434
C -1.1059 -0.5139 -1.1761
H 0.4262 -1.9463 3.4339
C 1.7086 2.1113 -3.2855
H -3.1638 0.6852 -2.0989
O -3.3956 0.2780 -1.2622
H -0.3261 -1.8629 1.1354
H 2.1140 1.9739 -4.2870
H 0.5494 -0.1867 3.5057
SMILES: CCO[C@@H]1C[C@@H](O)CC[C@@H]2CCC[C@H]21

36
C12H22O2
H -1.0556 0.8482 2.0042
H 2.1512 1.0396 1.1799
H -4.2732 2.1539 -1.0640
H 1.5033 -1.3224 -2.8352
C 2.5372 -0.0622 -1.4394
C -0.6069 -1.3935 1.3332
C -0.8833 -0.6305 0.0430
H 1.9238 0.2378 -3.5310
H 0.2925 1.1246 -0.0856
H -1.2449 -1.3517 -0.7037
C 0.2589 0.2933 -2.0963
H -0.5935 -0.2253 -2.5356
H 1.9269 -1.7719 2.3370
C 2.2661 -0.0434 1.0959
H -3.5449 2.3342 0.5359
C 0.3055 0.1358 -0.5506
H -2.8035 0.1812 -1.5107
C 1.5937 -0.2559 -2.6184
C 1.6532 -0.7128 2.3196
H -0.0507 -2.3041 1.1068
H -1.8503 1.6294 -1.1627
H -0.1282 -1.1146 3.3830
H 3.3402 -0.2471 1.1006
C -2.5557 0.9127 -0.7330
H -1.5823 -1.7065 1.7087
O -0.2416 0.7375 2.5080
H 0.1615 1.3461 -2.3635
C -3.7973 1.6181 -0.2441
H 2.0804 -0.2627 3.2179
C 1.6869 -0.4828 -0.2429
H 1.6077 -1.5770 -0.2678
C 0.1372 -0.6315 2.4357
O -1.9728 0.2416 0.3689
H 2.8024 0.9948 -1.3390
H -4.5064 0.9002 0.1625
H 3.4624 -0.6332 -1.5172
SMILES: CCO[C@@H]1C[C@H](O)CC[C@@H]2CCC[C@H]21